Conformers (calculated, gas phase, atoms numbered as in the SMILES, hydrogens last, ±0.4 kJ/mol)

**CCO[C@H]1C[C@H](Nc2nc(C#N)c(C)s2)C[C@H]2CCOC[C@@H]21**

conformer	shape	relative energy (kJ/mol)
1	C1-C2-O3-C4 179°; C2-O3-C4-C5 79°; C5-C6-N7-C8 79°; C6-N7-C8-N9 -11°; O3 on C4 equatorial; N7 on C6 axial; C18 on C17 equatorial; C21 on C22 equatorial; C16 on C17 equatorial; C4 on C22 equatorial	0.00
2	C1-C2-O3-C4 176°; C2-O3-C4-C5 79°; C5-C6-N7-C8 158°; C6-N7-C8-N9 13°; O3 on C4 equatorial; N7 on C6 axial; C18 on C17 equatorial; C21 on C22 equatorial; C16 on C17 equatorial; C4 on C22 equatorial	1.11
3	C1-C2-O3-C4 83°; C2-O3-C4-C5 86°; C5-C6-N7-C8 64°; C6-N7-C8-N9 -150°; O3 on C4 equatorial; N7 on C6 axial; C18 on C17 equatorial; C21 on C22 equatorial; C16 on C17 equatorial; C4 on C22 equatorial	4.64
4	C1-C2-O3-C4 84°; C2-O3-C4-C5 88°; C5-C6-N7-C8 158°; C6-N7-C8-N9 11°; O3 on C4 equatorial; N7 on C6 axial; C18 on C17 equatorial; C21 on C22 equatorial; C16 on C17 equatorial; C4 on C22 equatorial	4.93
5	C1-C2-O3-C4 -176°; C2-O3-C4-C5 -61°; C5-C6-N7-C8 80°; C6-N7-C8-N9 -11°; O3 on C4 equatorial; N7 on C6 axial; C18 on C17 equatorial; C21 on C22 equatorial; C16 on C17 equatorial; C4 on C22 equatorial	8.63

**CCO[C@H]1C[C@H](Nc2nc(C#N)c(C)s2)C[C@@H]2CCOC[C@H]21**

conformer	shape	relative energy (kJ/mol)
1	C1-C2-O3-C4 84°; C2-O3-C4-C5 87°; C5-C6-N7-C8 164°; C6-N7-C8-N9 -14°; O3 on C4 axial; N7 on C6 equatorial; C18 on C17 equatorial; C21 on C22 equatorial; C16 on C17 equatorial; C4 on C22 equatorial	0.00
2	C1-C2-O3-C4 -70°; C2-O3-C4-C5 108°; C5-C6-N7-C8 71°; C6-N7-C8-N9 -155°; O3 on C4 axial; N7 on C6 equatorial; C18 on C17 equatorial; C21 on C22 equatorial; C16 on C17 equatorial; C4 on C22 equatorial	0.11
3	C1-C2-O3-C4 171°; C2-O3-C4-C5 74°; C5-C6-N7-C8 -68°; C6-N7-C8-N9 16°; O3 on C4 axial; N7 on C6 equatorial; C18 on C17 equatorial; C21 on C22 equatorial; C16 on C17 equatorial; C4 on C22 equatorial	1.33
4	C1-C2-O3-C4 174°; C2-O3-C4-C5 76°; C5-C6-N7-C8 -76°; C6-N7-C8-N9 -149°; O3 on C4 axial; N7 on C6 equatorial; C18 on C17 equatorial; C21 on C22 equatorial; C16 on C17 equatorial; C4 on C22 equatorial	6.33
5	C1-C2-O3-C4 84°; C2-O3-C4-C5 88°; C5-C6-N7-C8 -75°; C6-N7-C8-N9 -150°; O3 on C4 axial; N7 on C6 equatorial; C18 on C17 equatorial; C21 on C22 equatorial; C16 on C17 equatorial; C4 on C22 equatorial	10.31

**CCO[C@H]1C[C@H](Nc2nc(C#N)c(C)s2)C[C@@H]2CCOC[C@@H]21**

conformer	shape	relative energy (kJ/mol)
1	C1-C2-O3-C4 178°; C2-O3-C4-C5 75°; C5-C6-N7-C8 75°; C6-N7-C8-N9 -160°	0.00
2	C1-C2-O3-C4 177°; C2-O3-C4-C5 78°; C5-C6-N7-C8 78°; C6-N7-C8-N9 -13°	4.95
3	C1-C2-O3-C4 167°; C2-O3-C4-C5 64°; C5-C6-N7-C8 157°; C6-N7-C8-N9 9°	5.58
4	C1-C2-O3-C4 175°; C2-O3-C4-C5 78°; C5-C6-N7-C8 64°; C6-N7-C8-N9 -154°	7.94
5	C1-C2-O3-C4 176°; C2-O3-C4-C5 80°; C5-C6-N7-C8 154°; C6-N7-C8-N9 -164°	10.02

**CCO[C@H]1C[C@H](O)CCC[C@H]1S(=O)(=O)C1CC1**

conformer	shape	relative energy (kJ/mol)
1	C1-C2-O3-C4 -177°; C2-O3-C4-C5 87°; C5-C6-O7-H27 -176°; C10-C11-S12-O13 163°; C11-S12-C15-C16 -162°	0.00
2	C1-C2-O3-C4 -178°; C2-O3-C4-C5 81°; C5-C6-O7-H27 176°; C10-C11-S12-O13 78°; C11-S12-C15-C16 146°	0.94
3	C1-C2-O3-C4 177°; C2-O3-C4-C5 120°; C5-C6-O7-H27 55°; C10-C11-S12-O13 59°; C11-S12-C15-C16 -144°	3.10
4	C1-C2-O3-C4 175°; C2-O3-C4-C5 74°; C5-C6-O7-H27 57°; C10-C11-S12-O13 -59°; C11-S12-C15-C16 -163°	5.87